Electron affinities of radicals, computed (isolated molecules, 298.15 K, from a machine-learned potential, ±0.5 kcal/mol)

radical	anion	electron affinity (kcal/mol)
COCC([CH]C=O)c1ccc(OC)cc1	COCC([CH-]C=O)c1ccc(OC)cc1	47.5
[C]#CCc1cnco1	[C-]#CCc1cnco1	75.7
N#C[CH]C(=S)CCO	N#C[CH-]C(=S)CCO	78.4
[CH2]S(=O)(=O)CC(=O)OCC#N	[CH2-]S(=O)(=O)CC(=O)OCC#N	64.7
CS(=O)(=O)[CH]C(=O)OCC#N	CS(=O)(=O)[CH-]C(=O)OCC#N	83.6
CS(=O)(=O)CC(=O)O[CH]C#N	CS(=O)(=O)CC(=O)O[CH-]C#N	51.4